## Bonds broken and formed (computed, isolated molecules, 298.15 K, bond dissociation enthalpies in kcal/mol, ±0.5 kcal/mol)

CN(C)C(N)CCC(=O)O + C (methane) -> CCC(=O)O (propionic acid) + CC(N)N(C)C: ΔH 3.5 kcal/mol
  broken: C-C in CN(C)C(N)CCC(=O)O 87.1, C-H in C (methane) 104.7
  formed: C-C in CCC(=O)O (propionic acid) 86.7, C-H in CC(N)N(C)C 101.6

[N-]=[N+]=CCS + F (hydrogen fluoride) -> [N-]=[N+]=CCF + S (hydrogen sulfide): ΔH 5.9 kcal/mol
  broken: C-S in [N-]=[N+]=CCS 56.1, F-H in F (hydrogen fluoride) 136.3
  formed: C-F in [N-]=[N+]=CCF 95.6, S-H in S (hydrogen sulfide) 90.9